# Electron affinities of radicals, calculated (isolated molecules, 298.15 K, machine-learned potential, ±2 kJ/mol)

| radical | anion | electron affinity (kJ/mol) |
| --- | --- | --- |
| [O]N=Cc1csnn1 | [O-]N=Cc1csnn1 | 222 |
| [CH2]C(=O)OCOc1cccc(C(C)C)c1 | [CH2-]C(=O)OCOc1cccc(C(C)C)c1 | 224 |